Heats of reaction (calculated, isolated molecules, 298.15 K, ±0.02 to 0.05 eV):

reaction,reaction enthalpy (eV),Gibbs energy of reaction (eV),log10 K
O=C1CCC(C(=O)O)CC1O + CO -> COC1(O)CCC(C(=O)O)CC1O,-0.457,0.113,-1.9
O=C1CCC(C(=O)O)CC1O + ClCl -> O=C1CCC(Cl)(C(=O)O)CC1O + Cl,-1.190,-1.160,19.6
O=C1CCC(C(=O)O)CC1O + C#N -> N#CC1(O)CCC(C(=O)O)CC1O,-0.538,-0.049,0.8
O=C1CCC(C(=O)O)CC1O + [H][H] -> O=C(O)C1CCC(O)C(O)C1,-0.666,-0.292,4.9
COC(=O)C1(F)CCSCCC(C)O1 + ClCl -> COC(=O)C1(F)CCSCC(Cl)C(C)O1 + Cl,-1.141,-1.118,18.9
COC(=O)C1(F)CCSCCC(C)O1 + ClCl -> COC(=O)C1(F)OC(C)CCSCC1Cl + Cl,-1.012,-0.975,16.5
COC(=O)C1(F)CCSCCC(C)O1 + O -> CC1CCSCCC(F)(C(=O)O)O1 + CO,0.325,0.270,-4.6
COC(=O)C1(F)CCSCCC(C)O1 + C -> CC1CCSCCC(C)(F)O1 + COC=O,0.029,-0.060,1.0
C=C(C)N1C=CNC=C1 + [H][H] -> C=C(C)N1C=CNCC1,-1.195,-0.785,13.3
C=C(C)N1C=CNC=C1 + [H][H] -> CC(C)N1C=CNC=C1,-1.100,-0.712,12.0
C=C(C)N1C=CNC=C1 + BrBr -> CC(Br)(CBr)N1C=CNC=C1,-1.281,-0.778,13.2
C=C(C)N1C=CNC=C1 + C -> C=CN1C=CNC=C1 + CC,0.179,0.138,-2.3
COC(=O)c1ccc2c(Cl)c[nH]c2c1 + O -> CO + O=C(O)c1ccc2c(Cl)c[nH]c2c1,0.212,0.158,-2.7
COC(=O)c1ccc2c(Cl)c[nH]c2c1 + O[N+](=O)[O-] -> COC(=O)c1cc([N+](=O)[O-])c2c(Cl)c[nH]c2c1 + O,-1.059,-0.993,16.8
COC(=O)c1ccc2c(Cl)c[nH]c2c1 + C -> COC=O + Cc1ccc2c(Cl)c[nH]c2c1,0.470,0.347,-5.9
COC(=O)c1ccc2c(Cl)c[nH]c2c1 + ClCl -> COC(=O)c1ccc2c(Cl)c[nH]c2c1Cl + Cl,-1.089,-1.061,17.9
CC(C)(C)c1ccc(C(N)=O)nc1 + O -> CC(C)(C)c1ccc(C(=O)O)nc1 + N,0.138,0.159,-2.7
CC(C)(C)c1ccc(C(N)=O)nc1 + O[N+](=O)[O-] -> CC(C)(C)c1cnc(C(N)=O)cc1[N+](=O)[O-] + O,-0.938,-0.868,14.7
CC(C)(C)c1ccc(C(N)=O)nc1 + C -> CC(C)C + Cc1ccc(C(N)=O)nc1,0.134,0.008,-0.1
CC(C)(C)c1ccc(C(N)=O)nc1 + ClCl -> CC(C)(C)c1cnc(C(N)=O)c(Cl)c1 + Cl,-1.001,-0.974,16.5
CC(C=[N+]=[N-])CC=O + [H][H] -> CC(C=[N+]=[N-])CCO,-0.734,-0.369,6.2
CC(C=[N+]=[N-])CC=O + O -> CC(C=[N+]=[N-])CC(O)O,-0.289,0.200,-3.4
CC(C=[N+]=[N-])CC=O + NO -> CC(C=[N+]=[N-])CC=NO + O,-0.523,-0.472,8.0
CC(C=[N+]=[N-])CC=O + CN -> CN=CCC(C)C=[N+]=[N-] + O,-0.213,-0.157,2.7
c1cc2ncoc2nn1 + O[N+](=O)[O-] -> O=[N+]([O-])c1cnnc2ocnc12 + O,-0.899,-0.847,14.3
c1cc2ncoc2nn1 + O[N+](=O)[O-] -> O=[N+]([O-])c1cc2ncoc2nn1 + O,-1.053,-0.998,16.9
c1cc2ncoc2nn1 + ClCl -> Clc1cc2ncoc2nn1 + Cl,-1.204,-1.183,20.0
c1cc2ncoc2nn1 + ClCl -> Clc1cnnc2ocnc12 + Cl,-1.162,-1.143,19.3
CN(c1ccnc(Br)c1[N+](=O)[O-])C1CC2CCNCC2C1 + ClCl -> CN(c1c(Cl)cnc(Br)c1[N+](=O)[O-])C1CC2CCNCC2C1 + Cl,-1.071,-1.048,17.7
CN(c1ccnc(Br)c1[N+](=O)[O-])C1CC2CCNCC2C1 + ClCl -> CN(c1cc(Cl)nc(Br)c1[N+](=O)[O-])C1CC2CCNCC2C1 + Cl,-1.221,-1.210,20.5
CN(c1ccnc(Br)c1[N+](=O)[O-])C1CC2CCNCC2C1 + ClCl -> CN(c1ccnc(Br)c1[N+](=O)[O-])C1CC2CCNCC2(Cl)C1 + Cl,-1.408,-1.373,23.2
CN(c1ccnc(Br)c1[N+](=O)[O-])C1CC2CCNCC2C1 + ClCl -> CN(c1ccnc(Br)c1[N+](=O)[O-])C1CC2CNC(Cl)CC2C1 + Cl,-1.350,-1.342,22.7